# Bonds broken and formed, calculated (gas phase, 298.15 K, bond dissociation enthalpies in kJ/mol, ±2 kJ/mol)

C#CC(CN(C)C)=NO + C → C#CC(CC)=NO + CNC
Broken: C-N in C#CC(CN(C)C)=NO 277.2, C-H in C 438.0
Formed: C-C in C#CC(CC)=NO 324.2, N-H in CNC 392.6
ΔH = 715.2 - 716.8 = -1.6 kJ/mol